Calculated bond dissociation enthalpies (isolated molecules, 298.15 K, some bonds left out, from a machine-learned potential, ±0.02 eV)

CC#CC(O)(CCl)OC:

bond: radicals formed; bond dissociation enthalpy (eV)
C-C: methyl radical ([CH3]) + [C]#CC(O)(CCl)OC; 5.499
C-C: [C]#CC + CO[C](O)CCl; 5.078
O-H: CC#CC([O])(CCl)OC + hydrogen atom ([H]); 4.792
C-H: CC#CC(O)([CH]Cl)OC + hydrogen atom ([H]); 4.370
C-H: [CH2]OC(O)(C#CC)CCl + hydrogen atom ([H]); 4.258
C-H: [CH2]C#CC(O)(CCl)OC + hydrogen atom ([H]); 3.972
C-O: CC#CC([O])(O)CCl + methyl radical ([CH3]); 3.839
C-Cl: [CH2]C(O)(C#CC)OC + chlorine atom ([Cl]); 3.740
C-O: CC#C[C](CCl)OC + hydroxyl radical ([OH]); 3.710
C-C: CC#C[C](O)OC + [CH2]Cl; 3.392
C-O: CC#C[C](O)CCl + methoxy radical (C[O]); 3.334

CC#CC(O)(CN(C)C)OC:

C-C: methyl radical ([CH3]) + [C]#CC(O)(CN(C)C)OC; 5.462
C-C: [C]#CC + CO[C](O)CN(C)C; 5.100
C-H: [CH2]OC(O)(C#CC)CN(C)C + hydrogen atom ([H]); 4.235
C-H: CC#CC(O)([CH]N(C)C)OC + hydrogen atom ([H]); 4.163
C-H: [CH2]N(C)CC(O)(C#CC)OC + hydrogen atom ([H]); 4.133
C-H: [CH2]C#CC(O)(CN(C)C)OC + hydrogen atom ([H]); 3.954
C-O: CC#C[C](CN(C)C)OC + hydroxyl radical ([OH]); 3.873
C-N: [CH2]C(O)(C#CC)OC + C[N]C; 3.633
C-N: CC#CC(O)(C[N]C)OC + methyl radical ([CH3]); 3.409
C-O: CC#C[C](O)CN(C)C + methoxy radical (C[O]); 3.342
C-C: CC#C[C](O)OC + [CH2]N(C)C; 3.201

CC#CCC(N)(O)OC:

C-C: [C]#CC + [CH2]C(N)(O)OC; 5.442
C-C: methyl radical ([CH3]) + [C]#CCC(N)(O)OC; 5.424
O-H: CC#CCC(N)([O])OC + hydrogen atom ([H]); 4.588
N-H: CC#CCC([NH])(O)OC + hydrogen atom ([H]); 4.525
C-O: CC#CC[C](N)OC + hydroxyl radical ([OH]); 4.365
C-H: [CH2]OC(N)(O)CC#CC + hydrogen atom ([H]); 4.209
C-N: CC#CC[C](O)OC + amino radical ([NH2]); 4.014
C-H: [CH2]C#CCC(N)(O)OC + hydrogen atom ([H]); 3.946
C-O: CC#CC[C](N)O + methoxy radical (C[O]); 3.903
C-H: CC#C[CH]C(N)(O)OC + hydrogen atom ([H]); 3.899
C-O: CC#CCC(N)([O])O + methyl radical ([CH3]); 3.570
C-C: [CH2]C#CC + CO[C](N)O; 3.313

CC#CCC(O)(O)OC:

C-C: [C]#CC + [CH2]C(O)(O)OC; 5.498
C-C: methyl radical ([CH3]) + [C]#CCC(O)(O)OC; 5.441
O-H: CC#CCC([O])(O)OC + hydrogen atom ([H]); 4.891
C-O: CC#CC[C](O)OC + hydroxyl radical ([OH]); 4.541
C-H: [CH2]OC(O)(O)CC#CC + hydrogen atom ([H]); 4.217
C-O: CC#CC[C](O)O + methoxy radical (C[O]); 4.030
C-H: CC#C[CH]C(O)(O)OC + hydrogen atom ([H]); 3.955
C-H: [CH2]C#CCC(O)(O)OC + hydrogen atom ([H]); 3.953
C-O: CC#CCC([O])(O)O + methyl radical ([CH3]); 3.817
C-C: [CH2]C#CC + CO[C](O)O; 3.424